# Isomers, computed (isolated molecules, 298.15 K)

## C19H23N3S (±1.4 kJ/mol)

| isomer | ΔH relative to the lowest isomer listed (kJ/mol) |
| --- | --- |
| c1ccc(S[C@@]23CCCCC[C@@H]2NCCc2nccnc23)cc1 | 0 |
| c1ccc(S[C@@]23CCCCC[C@H]2NCCc2nccnc23)cc1 | 6 |

## C14H15F3 (±1.1 kJ/mol)

| isomer | ΔH relative to the lowest isomer listed (kJ/mol) |
| --- | --- |
| C=C[C@H](C[C@H](C=C)C(F)F)c1ccc(F)cc1 | 0 |
| C=C[C@@H](C[C@H](C=C)C(F)F)c1ccc(F)cc1 | 2 |

## C12H12BNO3 (±3 kJ/mol)

| isomer | ΔH relative to the lowest isomer listed (kJ/mol) |
| --- | --- |
| N#Cc1ccc([C@@H]2CC[C@H](B(O)O)C2=O)cc1 | 0 |
| C=Cc1cc(B(O)O)cc2ccc(OC)nc12 | 33 |
| C=C[C@@H](O/C=C\c1ccc(C#N)cc1)B(O)O | 173 |

## C10H14FNOS (±1 kJ/mol)

| isomer | ΔH relative to the lowest isomer listed (kJ/mol) |
| --- | --- |
| C#C[C@@H]1C[C@H](S)O[C@@H]2C[C@@](N)(F)C[C@H]12 | 0 |
| C#C[C@@H]1C[C@@H](S)O[C@H]2C[C@](N)(F)C[C@@H]12 | 1 |
| C#C[C@@H]1C[C@H](S)O[C@@H]2C[C@@](N)(F)C[C@@H]12 | 6 |
| C#C[C@@H]1C[C@H](S)O[C@@H]2C[C@](N)(F)C[C@@H]12 | 7 |